# Electron affinities of radicals (calculated, gas phase, 298.15 K, ±0.5 kcal/mol)

radical,anion,electron affinity (kcal/mol)
[NH]c1ccc2nc(F)[nH]c2c1,[NH-]c1ccc2nc(F)[nH]c2c1,38.9
[CH2]C(=O)OC1CCCC(CO)C1,[CH2-]C(=O)OC1CCCC(CO)C1,46.5
[CH2]C(=O)Nc1cc2ccc(N(C)C)cc2o1,[CH2-]C(=O)Nc1cc2ccc(N(C)C)cc2o1,47.4
CC(=O)OC1CCCC(C[O])C1,CC(=O)OC1CCCC(C[O-])C1,48.0
CC(=O)[N]c1cc2ccc(N(C)C)cc2o1,CC(=O)[N-]c1cc2ccc(N(C)C)cc2o1,56.9
Nc1ccc2c(c1)[N]C(F)=N2,Nc1ccc2nc(F)[n-]c2c1,65.9
O=S(=O)(NCC(F)(F)F)c1cccc([S])c1,O=S(=O)(NCC(F)(F)F)c1cccc([S-])c1,68.4
[C]#Cc1coc(C2CC2)n1,[C-]#Cc1coc(C2CC2)n1,72.1
O=S(=O)([N]CC(F)(F)F)c1cccc(S)c1,O=S(=O)([N-]CC(F)(F)F)c1cccc(S)c1,88.3